Geometry (computed, gas phase, Å, at the energy minimum)

F/C=C\[C@@H]1C[C@H]1CF, C6H8F2:

16
C6H8F2
H 0.903 0.129 1.532
C -1.033 -0.849 1.780
H 1.937 0.851 -0.725
H -1.685 1.437 0.437
C 1.141 0.269 -1.171
F -0.573 -2.160 1.772
H -0.872 -0.492 -0.909
H 2.310 -0.148 -2.917
H -1.161 -0.560 2.823
C 1.390 -0.253 -2.364
H -2.005 -0.839 1.283
F 0.474 -0.991 -3.017
C -0.618 1.272 0.404
H -0.016 2.168 0.426
C -0.119 0.117 -0.429
C -0.074 0.047 1.076

Rotational constants (GHz): 3.348, 1.057, 0.893

F/C=C/[C@@H]1C[C@@H]1Cc1ccccc1, C12H13F:

26
C12H13F
C 0.801 -0.387 0.888
C 3.564 0.066 0.752
H 1.316 -2.469 0.805
H -1.363 -0.577 -2.499
C -1.398 1.256 -1.362
H -3.384 1.805 -0.758
H 3.061 2.150 0.856
H -0.915 -1.368 1.706
H 0.629 1.748 0.972
C -1.579 -0.205 -1.506
C -0.684 -0.641 0.925
C -2.650 -0.955 -0.756
H 4.629 0.240 0.700
H -1.205 0.282 1.184
C -1.206 -1.159 -0.394
H -3.250 -0.402 -0.048
C 1.696 -1.455 0.808
C 3.066 -1.233 0.739
H -0.423 1.675 -1.580
F -2.150 3.402 -0.864
H 3.745 -2.073 0.679
C 1.311 0.910 0.905
C 2.683 1.137 0.838
C -2.366 2.080 -0.990
H -0.754 -2.085 -0.724
H -3.174 -1.742 -1.276

Rotational constants (GHz): 1.279, 0.482, 0.379